Calculated positions (Å), relaxed molecules. Atoms in no particular order

H1: at (-2.378, 1.881, 1.424)
C2: at (0.053, -0.637, -0.944)
H3: at (1.411, 1.672, -0.558)
N4: at (-0.742, 0.110, 0.015)
C5: at (-3.687, 0.239, 1.401)
H6: at (0.228, -0.808, -3.114)
O7: at (-4.577, -0.297, 2.254)
H8: at (4.396, -2.264, -0.380)
C9: at (-0.261, -0.212, -2.353)
C10: at (1.537, -0.461, -0.682)
C11: at (-1.041, 0.804, -2.713)
C12: at (3.434, 0.983, -0.309)
H13: at (-1.711, 0.198, -0.264)
H14: at (1.968, -2.559, -0.744)
H15: at (3.841, 1.977, -0.182)
C16: at (4.277, -0.125, -0.260)
C17: at (-1.405, 0.203, 2.340)
C18: at (-2.627, 1.051, 2.089)
H19: at (-3.018, 1.444, 3.023)
C20: at (2.381, -1.564, -0.628)
H21: at (-0.160, -1.714, -0.876)
H22: at (-1.174, -0.081, 3.354)
H23: at (0.320, -0.740, 1.603)
C24: at (2.072, 0.817, -0.522)
C25: at (3.749, -1.399, -0.422)
O26: at (-3.735, 0.037, 0.210)
H27: at (-1.197, 1.031, -3.756)
C28: at (-0.579, -0.189, 1.357)
H29: at (-5.172, -0.840, 1.721)
H30: at (-1.540, 1.433, -1.988)
H31: at (5.337, 0.007, -0.093)

SMILES: C=C[C@H](N/C=C\CC(=O)O)c1ccccc1

---

H1: at (-1.390, 0.679, 1.601)
O2: at (-0.593, -3.862, 0.452)
H3: at (2.094, 1.607, 0.867)
N4: at (1.285, -3.374, -0.689)
C5: at (0.809, 3.228, -0.084)
H6: at (1.708, -4.235, -0.394)
H7: at (0.725, 2.185, 1.836)
C8: at (-1.128, -1.001, 0.445)
C9: at (-0.552, -1.771, -0.713)
O10: at (-2.034, -1.692, 1.192)
H11: at (-1.328, 2.914, 0.258)
C12: at (-0.868, 0.278, 0.737)
H13: at (-1.826, -2.637, 1.102)
H14: at (1.819, -2.719, -1.225)
H15: at (-1.362, -2.023, -1.401)
H16: at (0.807, 4.214, 0.374)
H17: at (1.475, 3.237, -0.946)
H18: at (0.510, 0.748, -0.843)
C19: at (0.039, -3.090, -0.256)
H20: at (-0.923, 2.676, -1.454)
H21: at (0.179, -1.177, -1.252)
C22: at (0.022, 1.218, 0.012)
C23: at (-0.552, 2.590, -0.435)
C24: at (1.084, 2.009, 0.822)

SMILES: NC(=O)C/C(O)=C\C1CCC1